**Enthalpies of homolysis of C#CCC(C)Cl, calculated (gas phase, 298.15 K, machine-learned potential, ±0.4 kcal/mol)**

bond: radicals formed, enthalpy of homolysis (kcal/mol)
C-C: C#C[CH2] + C[CH]Cl, 77.0
C-Cl: C#CC[CH]C + [Cl], 85.7
C-H: C#C[CH]C(C)Cl + [H], 90.0
C-C: C#CC[CH]Cl + [CH3], 90.1
C-H: C#CC[C](C)Cl + [H], 97.4
C-H: C#CCC([CH2])Cl + [H], 102.1
C-C: [C]#C + [CH2]C(C)Cl, 124.7
C-H: [C]#CCC(C)Cl + [H], 133.5